## Reaction energies, calculated (gas phase, 298.15 K, ±0.5 to 1 kcal/mol)

reaction: type, heat of reaction (kcal/mol), Gibbs energy of reaction (kcal/mol)
- NC(C=O)C(=O)NCCl + O ⇌ NC(C=O)C(=O)O + NCCl: hydrolysis of the C(=O)-N bond, 4.5, 3.4
- NC(C=O)C(=O)NCCl + NO ⇌ NC(C=NO)C(=O)NCCl + O: oxime formation, -11.3, -9.9
- NC(C=O)C(=O)NCCl + OO ⇌ NC(C(=O)O)C(=O)NCCl + O: oxidation of the C(=O)-H group with hydrogen peroxide, -88.7, -86.6
- NC(C=O)C(=O)NCCl + O ⇌ NC(C=O)C(=O)NCO + Cl: exchange of chlorine for hydroxyl, 1.3, 1.9
- NC(C=O)C(=O)NCCl + C ⇌ CC=O + NCC(=O)NCCl: exchange of groups with methane, 5.4, 2.6
- NC(C=O)C(=O)NCCl + C ⇌ CC(N)C=O + O=CNCCl: exchange of groups with methane, 12.3, 9.3
- NC(C=O)C(=O)NCCl + ClCl ⇌ NC(C=O)C(=O)NC(Cl)Cl + Cl: chlorination of a saturated carbon, -25.5, -24.8
- NC(C=O)C(=O)NCCl + ClCl ⇌ NC(Cl)(C=O)C(=O)NCCl + Cl: chlorination of a saturated carbon, -27.8, -27.0
- COCOC(=O)CN + C ⇌ CCN + COCOC=O: exchange of groups with methane, 9.9, 8.4
- COCOC(=O)CN + C ⇌ CN + COCOC(C)=O: exchange of groups with methane, 4.4, 2.2
- COCOC(=O)CN + O ⇌ COCO + NCC(=O)O: hydrolysis of the C(=O)-O bond, 0.5, -0.6
- COCOC(=O)CN + ClCl ⇌ COC(Cl)OC(=O)CN + Cl: chlorination of a saturated carbon, -31.8, -31.1
- COCOC(=O)CN + ClCl ⇌ COCOC(=O)C(N)Cl + Cl: chlorination of a saturated carbon, -31.5, -30.2
- CC(C#N)CC=O + ClCl ⇌ CC(Cl)(C#N)CC=O + Cl: chlorination of a saturated carbon, -24.2, -23.3
- CC(C#N)CC=O + OO ⇌ CC(C#N)CC(=O)O + O: oxidation of the C(=O)-H group with hydrogen peroxide, -88.6, -87.4
- CC(C#N)CC=O + O ⇌ CC(CC=O)C(N)=O: addition of water to the C≡N bond, -19.4, -7.6
- CC(C#N)CC=O + ClCl ⇌ CC(C#N)C(Cl)C=O + Cl: chlorination of a saturated carbon, -25.3, -25.0
- CC(C#N)CC=O + [H][H] ⇌ CC(C#N)CCO: hydrogenation of the C=O bond, -18.4, -9.9
- CC(C#N)CC=O + CO ⇌ COC(O)CC(C)C#N: addition of methanol to the carbonyl group, -12.9, 0.3
- CC(C#N)CC=O + NO ⇌ CC(C#N)CC=NO + O: oxime formation, -12.7, -11.3
- CC(C#N)CC=O + C#N ⇌ CC(C#N)CC(O)C#N: addition of hydrogen cyanide to the carbonyl group, -13.6, -2.7
- NC(=O)C1CN(Cc2ccccc2)CCO1 + C ⇌ CC1CN(Cc2ccccc2)CCO1 + NC=O: exchange of groups with methane, 8.4, 5.9
- NC(=O)C1CN(Cc2ccccc2)CCO1 + ClCl ⇌ NC(=O)C1CN(Cc2ccc(Cl)cc2)CCO1 + Cl: chlorination of the aromatic ring, -29.1, -28.3
- NC(=O)C1CN(Cc2ccccc2)CCO1 + O ⇌ N + O=C(O)C1CN(Cc2ccccc2)CCO1: hydrolysis of the C(=O)-N bond, 4.2, 4.5
- NC(=O)C1CN(Cc2ccccc2)CCO1 + ClCl ⇌ NC(=O)C1CN(Cc2ccccc2Cl)CCO1 + Cl: chlorination of the aromatic ring, -28.9, -27.9
- NC(=O)C1CN(Cc2ccccc2)CCO1 + ClCl ⇌ NC(=O)C1CN(Cc2ccccc2)C(Cl)CO1 + Cl: chlorination of a saturated carbon, -34.0, -33.5
- NC(=O)C1CN(Cc2ccccc2)CCO1 + O[N+](=O)[O-] ⇌ NC(=O)C1CN(Cc2ccc([N+](=O)[O-])cc2)CCO1 + O: nitration of the aromatic ring with nitric acid, -30.7, -28.9
- NC(=O)C1CN(Cc2ccccc2)CCO1 + ClCl ⇌ NC(=O)C1CN(Cc2ccccc2)CC(Cl)O1 + Cl: chlorination of a saturated carbon, -32.0, -31.2
- NC(=O)C1CN(Cc2ccccc2)CCO1 + O[N+](=O)[O-] ⇌ NC(=O)C1CN(Cc2ccccc2[N+](=O)[O-])CCO1 + O: nitration of the aromatic ring with nitric acid, -29.1, -26.9
- C#CCC(=C)C=CC1CO1 + O ⇌ C#CCC(=C)C=CC(O)CO: opening of the epoxide with water, -22.1, -11.5
- C#CCC(=C)C=CC1CO1 + Br ⇌ C#CCC(=C)CC(Br)C1CO1: addition of hydrogen bromide to the C=C bond, -12.9, -1.9
- C#CCC(=C)C=CC1CO1 + [H][H] ⇌ C#CCC(C)C=CC1CO1: hydrogenation of the C=C bond, -25.8, -17.5
- C#CCC(=C)C=CC1CO1 + O ⇌ C#CCC(C=CC1CO1)CO: addition of water to the C=C bond, -4.6, 6.4
- C#CCC(=C)C=CC1CO1 + C ⇌ C#CC + C=C(C)C=CC1CO1: exchange of groups with methane, 0.4, -0.9
- C#CCC(=C)C=CC1CO1 + BrBr ⇌ C#CCC(Br)(C=CC1CO1)CBr: addition of bromine to the C=C bond, -24.6, -12.8
- C#CCC(=C)C=CC1CO1 + Cl ⇌ C#CCC(=C)C(Cl)CC1CO1: addition of hydrogen chloride to the C=C bond, -10.9, 0.1
- C#CCC(=C)C=CC1CO1 + C=C ⇌ C#CCC1=CC(C2CO2)CCC1: Diels-Alder reaction with ethylene, -40.7, -26.8